# Geometry (computed, gas phase, Å, at the energy minimum)

29
C12H16O
H 2.21 3.31 0.22
C 0.77 0.77 1.96
H -2.27 0.34 -1.93
C 2.71 1.66 3.13
C 2.05 2.60 1.02
C -2.06 -2.18 -2.93
C -1.23 -1.54 -1.83
H -1.52 -3.02 -3.38
H 3.75 3.28 2.16
H 0.32 1.74 0.10
H -1.96 -1.24 1.13
H 1.50 0.05 3.85
H 0.68 -1.82 -2.81
C 0.99 1.71 0.94
C -1.22 -0.46 1.00
H -2.98 -0.81 -0.79
H 0.69 -0.56 -1.57
C 2.92 2.58 2.10
C 0.09 -1.01 -2.36
H -0.39 -0.84 2.83
C -0.31 -0.21 1.95
O -1.32 0.25 -0.16
H -0.08 -0.26 -3.13
C 1.65 0.77 3.05
H -1.03 -2.29 -1.06
H -2.27 -1.46 -3.72
H -3.01 -2.56 -2.55
H 3.38 1.64 3.98
C -2.04 -0.42 -1.19

Structure: CC(C)CO/C=C\c1ccccc1

14
C5H7NO
N 0.42 1.89 -2.49
O -1.49 0.87 0.18
C -0.42 1.34 -1.91
H -0.59 0.46 1.93
C 0.50 -0.50 0.40
H 1.35 -0.85 2.33
H -2.46 1.05 -1.56
H 2.53 -0.78 1.02
H -1.47 -0.41 -1.43
C -0.49 0.26 0.88
C 1.53 -1.12 1.29
H 0.60 -0.67 -0.67
H 1.52 -2.20 1.21
C -1.52 0.65 -1.20

Structure: C/C=C/OCC#N

14
C5H7NO
C -1.16 1.11 1.29
C 0.41 -1.47 -1.68
N -0.19 3.33 0.28
C 1.08 -1.03 -0.43
H -0.79 1.00 2.31
C 0.50 -0.35 0.55
C -0.62 2.36 0.72
H 2.12 -1.29 -0.28
O -0.83 -0.02 0.51
H 0.95 -1.11 -2.56
H 0.38 -2.56 -1.75
H 1.03 -0.04 1.45
H -0.61 -1.10 -1.73
H -2.25 1.17 1.31

Structure: C/C=C\OCC#N

17
C5H9NO2
H 0.37 0.16 -1.59
H 1.22 -3.02 1.90
H 0.54 0.40 2.03
H -1.13 -0.61 -1.04
N -1.69 2.47 -1.16
C -1.37 1.35 -1.84
C -0.56 0.33 -1.06
C 1.69 -2.05 1.73
C 0.41 -0.04 1.06
O -0.32 0.79 0.26
H -1.40 2.59 -0.21
H 1.77 -1.53 2.69
C 0.91 -1.24 0.74
H 0.76 -1.66 -0.24
O -1.67 1.12 -2.99
H -2.22 3.18 -1.64
H 2.70 -2.24 1.36

Structure: C/C=C/OCC(N)=O

17
C5H9NO2
H 1.47 -0.88 0.65
H -1.93 0.42 1.43
C -1.26 0.59 2.27
H 0.89 0.21 2.70
H -0.13 1.31 -1.01
C 0.12 0.09 1.96
H -0.65 -1.69 -1.96
O 1.38 -0.36 -3.23
H 0.77 1.94 -2.37
C 0.14 -1.21 -1.39
C 0.72 -0.09 -2.25
H 0.93 -1.94 -1.21
H -1.66 0.09 3.14
N 0.42 1.16 -1.84
H -1.24 1.66 2.49
O -0.44 -0.77 -0.18
C 0.47 -0.53 0.83

Structure: C/C=C\OCC(N)=O